Computed conformers (isolated molecules, atoms numbered as in the SMILES, hydrogens last, ±0.4 kJ/mol)

C#CC/C=C(\C)c1ccc(Cl)cc1

| conformer | shape | ΔE (kJ/mol) |
| --- | --- | --- |
| 1 | C2-C3-C4-C5 123°; C4-C5-C7-C8 35° | 0.0 |
| 2 | C2-C3-C4-C5 110°; C4-C5-C7-C8 143° | 1.0 |

C=C(C)/C(C)=C/C#CC

| conformer | shape | ΔE (kJ/mol) |
| --- | --- | --- |
| 1 | C1-C2-C4-C5 0° | 0.0 |
| 2 | C1-C2-C4-C5 139° | 11.0 |

C=C(C)/C(C)=C/C(F)F

| conformer | shape | ΔE (kJ/mol) |
| --- | --- | --- |
| 1 | C1-C2-C4-C5 1°; C4-C6-C7-F8 -119° | 0.0 |
| 2 | C1-C2-C4-C5 0°; C4-C6-C7-F8 60° | 5.5 |
| 3 | C1-C2-C4-C5 135°; C4-C6-C7-F8 126° | 9.1 |
| 4 | C1-C2-C4-C5 135°; C4-C6-C7-F8 58° | 14.1 |

C=C(C)/C(C)=C/C1CC1

| conformer | shape | ΔE (kJ/mol) |
| --- | --- | --- |
| 1 | C1-C2-C4-C5 0°; C4-C6-C7-C8 147° | 0.0 |
| 2 | C1-C2-C4-C5 1°; C4-C6-C7-C8 -64° | 0.3 |
| 3 | C1-C2-C4-C5 136°; C4-C6-C7-C8 -155° | 10.7 |
| 4 | C1-C2-C4-C5 135°; C4-C6-C7-C8 34° | 20.6 |

C=C(C)/C(C)=C\CO

| conformer | shape | ΔE (kJ/mol) |
| --- | --- | --- |
| 1 | C1-C2-C4-C5 131°; C4-C6-C7-O8 -133°; C6-C7-O8-H20 59° | 0.0 |
| 2 | C1-C2-C4-C5 133°; C4-C6-C7-O8 -139°; C6-C7-O8-H20 -176° | 3.4 |
| 3 | C1-C2-C4-C5 129°; C4-C6-C7-O8 100°; C6-C7-O8-H20 170° | 3.5 |
| 4 | C1-C2-C4-C5 100°; C4-C6-C7-O8 -19°; C6-C7-O8-H20 57° | 5.3 |

C=C(C)/C(C)=C/c1ccc(N)cc1

| conformer | shape | ΔE (kJ/mol) |
| --- | --- | --- |
| 1 | C1-C2-C4-C5 0°; C4-C6-C7-C8 90°; C9-C10-N11-H25 -156° | 0.0 |
| 2 | C1-C2-C4-C5 140°; C4-C6-C7-C8 -42°; C9-C10-N11-H25 -155° | 3.3 |
| 3 | C1-C2-C4-C5 133°; C4-C6-C7-C8 40°; C9-C10-N11-H25 156° | 4.2 |